# Computed electron affinities of radicals (gas phase, 298.15 K, machine-learned potential, ±0.6 kcal/mol)

radical	anion	electron affinity (kcal/mol)
N#C[C]1COC(c2ccccc2)C1	N#C[C-]1COC(c2ccccc2)C1	39.7
CO[CH]C(=O)c1cccc(SC)c1	CO[CH-]C(=O)c1cccc(SC)c1	42.2
CC(C)(C)CC(CC=O)c1ccc([NH])cc1	CC(C)(C)CC(CC=O)c1ccc([NH-])cc1	42.2
[CH2]C(=O)OCCc1cccc(C)c1	[CH2-]C(=O)OCCc1cccc(C)c1	44.5
CC(C)(C)CC([CH]C=O)c1ccc(N)cc1	CC(C)(C)CC([CH-]C=O)c1ccc(N)cc1	45.4
CC[C]1CC(Cl)OC1=O	CC[C-]1CC(Cl)OC1=O	47.7
CS(=O)(=O)c1ccc([N+](=O)[O-])cc1C[NH]	CS(=O)(=O)c1ccc([N+](=O)[O-])cc1C[NH-]	48.8
c1cnc2c(c1)C(OCC1CCSC1)CC[N]2	c1cnc2c(c1)C(OCC1CCSC1)CC[N-]2	49.8
SC[N]c1cccc(-c2ccccc2)c1	SC[N-]c1cccc(-c2ccccc2)c1	50.2
[CH2]C(=O)Nc1ccc2ccc(SC)nc2c1	[CH2-]C(=O)Nc1ccc2ccc(SC)nc2c1	50.7
[S]CNc1cccc(-c2ccccc2)c1	[S-]CNc1cccc(-c2ccccc2)c1	58.4
C=NOC(=O)[CH]C(F)F	C=NOC(=O)[CH-]C(F)F	63.3
CSc1ccc2ccc([N]C(C)=O)cc2n1	CSc1ccc2ccc([N-]C(C)=O)cc2n1	67.1
[CH2]S(=O)(=O)c1ccc([N+](=O)[O-])cc1CN	[CH2-]S(=O)(=O)c1ccc([N+](=O)[O-])cc1CN	69.8